Bonds broken and formed, computed (gas phase, 298.15 K, bond dissociation enthalpies in kJ/mol, from a machine-learned potential, ±2 kJ/mol):

(2-oxopropyl)cyclobutane, CC(=O)CC1CCC1 + hydrogen fluoride, F → CC(=O)CF + cyclobutane, C1CCC1; broken C-C in (2-oxopropyl)cyclobutane, CC(=O)CC1CCC1 355.6, F-H in hydrogen fluoride, F 570.3; formed C-F in CC(=O)CF 438.0, C-H in cyclobutane, C1CCC1 417.6; ΔH 925.9 - 855.6 = 70.3 kJ/mol